Isomers, computed (gas phase, 298.15 K):

C13H18F3N3O4S (±0.04 eV):

isomer: relative enthalpy (eV)
CC(=O)N[C@H]1S[C@@H]2CCN(C(=O)CC(N)=O)C[C@H]2[C@H]1OC(F)(F)F: 0.000
CCO[C@H]1SC[C@H]([C@H](Oc2nnc[nH]2)C(F)(F)F)C[C@H]1C(=O)OC: 2.423

C11H13F (±0.02 eV):

C[C@H]1CC[C@@H]1c1ccc(F)cc1: 0.000
FC[C@H]1CC[C@@H]1c1ccccc1: 0.090

C6H6F2N4OS (±0.03 eV):

O/N=C\Nc1ncc(C(F)(F)S)cn1: 0.000
COC#CN(Cc1nnns1)C(F)F: 3.116

C12H13NO (±0.01 eV):

C=C[C@H]1CC[C@H](c2ccncc2)C1=O: 0.000
C=C[C@H]1CC[C@@H](c2ccncc2)C1=O: 0.028

C7H12O3 (±0.02 eV):

CC(=O)CC[C@H](C)C(=O)O: 0.000
C=C(C)COC(=O)OCC: 0.968
C=C(C)COC(=O)CCO: 1.119
CCC(=O)C(=O)CCOC: 1.603
CCCC(=O)OC[C@H]1CO1: 1.758
CO[C@](O)(CC=O)C1CC1: 2.113

C6H11N (±0.007 eV):

N/C=C/C1CCC1: 0.000
N/C=C\C1CCC1: 0.022

C3H4BrClO (±0.007 eV):

O[C@H](Cl)/C=C\Br: 0.000
O[C@H](Cl)/C=C/Br: 0.002

C8H7NO3 (±0.01 eV):

O=[N+]([O-])c1ccc(/C=C\O)cc1: 0.000
O=[N+]([O-])c1ccc(/C=C/O)cc1: 0.008